Effects of one substituent, calculated (isolated molecules, 298.15 K, ±3 kJ/mol):

**Addition of methanol to the carbonyl group with CO**

substituent,molecule,product,reaction enthalpy (kJ/mol)
fluoro,O=CCC(=O)F,COC(O)CC(=O)F,-66
H,O=CCC=O,COC(O)CC=O,-64
methylsulfinyl,CS(=O)C(=O)CC=O,COC(O)CC(=O)S(C)=O,-71
acetamido,CC(=O)NC(=O)CC=O,COC(O)CC(=O)NC(C)=O,-63
methylthio,CSC(=O)CC=O,COC(O)CC(=O)SC,-64
bromo,O=CCC(=O)Br,COC(O)CC(=O)Br,-65
methoxy,COC(=O)CC=O,COC(=O)CC(O)OC,-67
trifluoromethoxy,O=CCC(=O)OC(F)(F)F,COC(O)CC(=O)OC(F)(F)F,-67

substituent,molecule,product,reaction enthalpy (kJ/mol)
benzyl,O=C(O)CCC(=O)CCc1ccccc1,COC(O)(CCC(=O)O)CCc1ccccc1,-30
hydroxy,O=C(O)CCC(=O)CO,COC(O)(CO)CCC(=O)O,-33
hydroxymethyl,O=C(O)CCC(=O)CCO,COC(O)(CCO)CCC(=O)O,-34
H,CC(=O)CCC(=O)O,COC(C)(O)CCC(=O)O,-29
phenyl,O=C(O)CCC(=O)Cc1ccccc1,COC(O)(CCC(=O)O)Cc1ccccc1,-38
carboxymethyl,O=C(O)CCC(=O)CCC(=O)O,COC(O)(CCC(=O)O)CCC(=O)O,-31
oxiranyl,O=C(O)CCC(=O)CC1CO1,COC(O)(CCC(=O)O)CC1CO1,-44

**Bond dissociation enthalpy**

substituent,molecule,product,bond dissociation enthalpy (kJ/mol)
phenyl,OCc1ccc2cccc(-c3ccccc3)c2c1,OCc1ccc2cc[c]c(-c3ccccc3)c2c1 + [H],473
methyl,Cc1cccc2ccc(CO)cc12,Cc1[c]ccc2ccc(CO)cc12 + [H],471
acetamido,CC(=O)Nc1cccc2ccc(CO)cc12,CC(=O)Nc1[c]ccc2ccc(CO)cc12 + [H],472
methylsulfonyl,CS(=O)(=O)c1cccc2ccc(CO)cc12,CS(=O)(=O)c1[c]ccc2ccc(CO)cc12 + [H],478
hydroxymethyl,OCc1ccc2cccc(CO)c2c1,OCc1ccc2cc[c]c(CO)c2c1 + [H],471
H,OCc1ccc2ccccc2c1,OCc1ccc2cc[c]cc2c1 + [H],472
hydroxy,OCc1ccc2cccc(O)c2c1,OCc1ccc2cc[c]c(O)c2c1 + [H],475
methoxy,COc1cccc2ccc(CO)cc12,COc1[c]ccc2ccc(CO)cc12 + [H],472